Computed bonds broken and formed (isolated molecules, 298.15 K, bond dissociation enthalpies in kcal/mol, machine-learned potential, ±0.6 kcal/mol)

C#CCC=C=CCc1ccc(OC)cc1 + CCl -> C#CCC=C=CC + COc1ccc(CCl)cc1; broken C-C in C#CCC=C=CCc1ccc(OC)cc1 67.0, C-Cl in CCl 83.6; formed C-C in C#CCC=C=CC 79.9, C-Cl in COc1ccc(CCl)cc1 71.6; ΔH 150.6 - 151.5 = -0.9 kcal/mol